# Computed tautomers (gas phase, 298.15 K, ±4 kJ/mol)

tautomer A: tautomer B | ΔH (A to B) (kJ/mol) | ΔG (A to B) (kJ/mol) | B at equilibrium (%)
- CCc1cnc2cc(SC)c3cccc(C(C)(C)C)c3c2n1: CC=C1C=Nc2cc(SC)c3cccc(C(C)(C)C)c3c2N1 | 90.8 | 86.0 | <1